**Enthalpies of homolysis of Cc1c[nH]c2cc(S(C)(=O)=O)ccc12, calculated (isolated molecules, 298.15 K, ±2 kJ/mol)**

{"bond": "C-C", "radicals_formed": "methyl radical ([CH3]) + CS(=O)(=O)c1ccc2[c]c[nH]c2c1", "enthalpy_of_homolysis_kj_per_mol": 465}
{"bond": "C-S", "radicals_formed": "Cc1c[nH]c2c[c]ccc12 + C[S](=O)=O", "enthalpy_of_homolysis_kj_per_mol": 356}
{"bond": "C-S", "radicals_formed": "Cc1c[nH]c2cc([S](=O)=O)ccc12 + methyl radical ([CH3])", "enthalpy_of_homolysis_kj_per_mol": 299}
{"bond": "C-H", "radicals_formed": "[CH2]c1c[nH]c2cc(S(C)(=O)=O)ccc12 + hydrogen atom ([H])", "enthalpy_of_homolysis_kj_per_mol": 376}
{"bond": "C-H", "radicals_formed": "Cc1[c][nH]c2cc(S(C)(=O)=O)ccc12 + hydrogen atom ([H])", "enthalpy_of_homolysis_kj_per_mol": 499}
{"bond": "N-H", "radicals_formed": "CC1=C[N]c2cc(S(C)(=O)=O)ccc21 + hydrogen atom ([H])", "enthalpy_of_homolysis_kj_per_mol": 385}
{"bond": "C-H", "radicals_formed": "Cc1c[nH]c2[c]c(S(C)(=O)=O)ccc12 + hydrogen atom ([H])", "enthalpy_of_homolysis_kj_per_mol": 483}
{"bond": "C-H", "radicals_formed": "[CH2]S(=O)(=O)c1ccc2c(C)c[nH]c2c1 + hydrogen atom ([H])", "enthalpy_of_homolysis_kj_per_mol": 435}
{"bond": "C-H", "radicals_formed": "Cc1c[nH]c2cc(S(C)(=O)=O)[c]cc12 + hydrogen atom ([H])", "enthalpy_of_homolysis_kj_per_mol": 480}
{"bond": "C-H", "radicals_formed": "Cc1c[nH]c2cc(S(C)(=O)=O)c[c]c12 + hydrogen atom ([H])", "enthalpy_of_homolysis_kj_per_mol": 475}